## Bond dissociation enthalpy by substituent (calculated, isolated molecules, 298.15 K, from a machine-learned potential, ±0.02 eV)

| substituent | molecule | product | bond dissociation enthalpy (eV) |
| --- | --- | --- | --- |
| trifluoromethyl | CC(CC1CC1)C(F)(F)F | [CH2]C(CC1CC1)C(F)(F)F + [H] | 4.450 |
| cyano | CC(C#N)CC1CC1 | [CH2]C(C#N)CC1CC1 + [H] | 4.466 |
| amino | CC(N)CC1CC1 | [CH2]C(N)CC1CC1 + [H] | 4.445 |
| methylsulfonyloxy | CC(CC1CC1)OS(C)(=O)=O | [CH2]C(CC1CC1)OS(C)(=O)=O + [H] | 4.472 |
| fluoro | CC(F)CC1CC1 | [CH2]C(F)CC1CC1 + [H] | 4.474 |
| mercapto | CC(S)CC1CC1 | [CH2]C(S)CC1CC1 + [H] | 4.363 |
| dimethylamino | CC(CC1CC1)N(C)C | [CH2]C(CC1CC1)N(C)C + [H] | 4.418 |
| phosphonooxy | CC(CC1CC1)OP(=O)(O)O | [CH2]C(CC1CC1)OP(=O)(O)O + [H] | 4.477 |
| vinyl | C=CC(C)CC1CC1 | [CH2]C(C=C)CC1CC1 + [H] | 4.424 |
| methoxycarbonyl | COC(=O)C(C)CC1CC1 | [CH2]C(CC1CC1)C(=O)OC + [H] | 4.434 |
| acetamido | CC(=O)NC(C)CC1CC1 | [CH2]C(CC1CC1)NC(C)=O + [H] | 4.423 |
| bromo | CC(Br)CC1CC1 | [CH2]C(Br)CC1CC1 + [H] | 4.325 |
| chloro | CC(Cl)CC1CC1 | [CH2]C(Cl)CC1CC1 + [H] | 4.405 |
| cyclopropyl | CC(CC1CC1)C1CC1 | [CH2]C(CC1CC1)C1CC1 + [H] | 4.409 |
| benzyl | CC(Cc1ccccc1)CC1CC1 | [CH2]C(Cc1ccccc1)CC1CC1 + [H] | 4.419 |
| carbamoyl | CC(CC1CC1)C(N)=O | [CH2]C(CC1CC1)C(N)=O + [H] | 4.428 |
| methylsulfonyl | CC(CC1CC1)S(C)(=O)=O | [CH2]C(CC1CC1)S(C)(=O)=O + [H] | 4.362 |
| carboxy | CC(CC1CC1)C(=O)O | [CH2]C(CC1CC1)C(=O)O + [H] | 4.437 |
| methoxy | COC(C)CC1CC1 | [CH2]C(CC1CC1)OC + [H] | 4.416 |
| formyl | CC(C=O)CC1CC1 | [CH2]C(C=O)CC1CC1 + [H] | 4.409 |